Deprotonation enthalpies, calculated (gas phase, 298.15 K, machine-learned potential, ±2 kJ/mol)

O=C=NCB(O)O

ion formed: atom, deprotonation enthalpy (kJ/mol)
O=C=NCB([O-])O: O, 1456.7

NC(=O)c1cc(C2CC2)nc(C(=O)O)n1

NC(=O)c1cc(C2CC2)nc(C(=O)[O-])n1: O, 1411.8
[NH-]C(=O)c1cc(C2CC2)nc(C(=O)O)n1: N, 1443.3

NCN=CCS

NCN=CC[S-]: S, 1447.3
[NH-]CN=CCS: N, 1622.8

CC(=O)C1CCC(C2CC2)C1

[CH2-]C(=O)C1CCC(C2CC2)C1: C, 1528.5
CC(=O)[C-]1CCC(C2CC2)C1: C, 1536.7

COCC=CCC(=O)O

COCC=CCC(=O)[O-]: O, 1422.9
COCC=C[CH-]C(=O)O: C, 1459.3